**Computed geometry (gas phase, Å, at the energy minimum)**

18
C5H11BO
C 1.0315 -1.3260 -1.5159
H 1.6662 -1.0889 -2.3736
O -0.3441 -1.2951 -1.8995
H 1.0231 0.6948 -0.8151
H -0.8033 2.4836 2.0921
H -1.1865 0.0851 2.3966
H -0.4890 -1.9556 -2.5783
C -0.6636 0.3531 1.4893
C -0.4869 1.8509 1.2771
C -1.5297 1.1553 0.4959
H 1.2996 -2.3206 -1.1494
H -2.5612 1.2920 0.7804
B 0.2690 -0.6560 0.8205
C 1.1877 -0.3045 -0.4074
H 0.4052 2.1796 0.7658
H 0.3172 -1.7809 1.2301
H 2.2259 -0.3371 -0.0543
H -1.3612 0.9703 -0.5543

Structure: OCCBC1CC1

29
C13H10N4O2
N -1.0455 -2.4858 1.8595
H -1.4841 4.3869 -1.5096
C 1.8800 2.1692 -2.0029
O -0.0876 -2.6719 3.8325
H -3.6460 1.4448 0.3722
H 2.2334 -3.7100 0.4498
C -0.4781 1.2048 -0.8191
C 1.5376 -1.6924 0.1596
H 2.7952 2.5188 -2.4587
C -1.5323 3.3672 -1.1418
H 0.4792 -3.5564 0.1768
C -1.6892 0.8173 -0.1965
C 0.7990 3.0036 -1.8890
N -1.4601 -2.2724 3.9933
H 0.8433 4.0234 -2.2476
H -0.3687 -1.5638 -0.6588
C -0.3950 2.5334 -1.2942
N -2.6557 2.9949 -0.5768
H 2.6490 0.1802 -1.6699
C 1.8004 0.8386 -1.5405
C 0.6530 0.3451 -0.9584
C 0.5670 -1.0431 -0.4906
C 1.3566 -3.0945 0.6236
H -1.8081 -0.1720 0.2233
H 2.4659 -1.1961 0.4169
N -1.9461 -2.1848 2.8484
C -2.7155 1.7209 -0.1043
C 0.0420 -2.7684 2.5245
O 1.2104 -3.1377 2.0785

Structure: C(=C\c1cccc2cnccc12)/COc1nnno1

21
C7H12OS
C -0.8113 2.7497 -1.1679
H 1.3170 -4.1259 1.4661
H 1.8594 -3.0886 0.1415
C 0.9150 0.2403 0.7423
H 0.1823 -3.6159 0.2176
H -2.8052 2.7468 -0.4947
H -0.0016 3.3120 -1.6177
H -0.1159 -2.3057 2.3404
C -0.4945 1.3366 -0.8145
C 1.0329 -3.2965 0.8196
H 1.7946 0.3999 1.3504
H 0.4146 1.2565 -2.9908
H 1.5408 -1.7491 2.2357
C -1.9999 3.3055 -0.9520
C 0.6817 -2.0561 1.6366
S -0.2558 0.3177 -2.3137
O 0.6458 1.3613 0.0137
H -1.3337 0.8777 -0.2881
H -2.1986 4.3294 -1.2310
C 0.2470 -0.9133 0.7700
H -0.6144 -1.0823 0.1364

Structure: C=C[C@@H](S)O/C=C/CC

26
C7H15ClOSSi
H -2.4997 1.2677 -2.4702
H -1.7387 -0.2200 1.8345
C 1.9354 0.0796 0.3151
H 2.1212 1.1201 0.5842
H -0.4537 -2.9067 1.5274
Si 0.6396 -0.6915 1.4119
H 2.0888 -1.2470 3.3331
H -0.1537 -2.4354 -0.1420
S -1.0554 2.1147 -0.7817
C 0.2683 -2.4301 0.8632
C 1.1854 -0.6511 3.1947
C -1.5742 1.8382 -2.4870
H 0.4272 1.6568 -3.2826
H -0.3398 0.1118 -2.8419
H 1.1743 -3.0379 0.8595
H 2.8774 -0.4644 0.4016
H 0.4163 -1.0564 3.8533
H -1.7609 2.8198 -2.9171
C -0.5044 1.0998 -3.2597
C -1.3976 0.4919 -0.1177
H 1.6335 0.0582 -0.7329
H -0.8126 1.2980 1.7769
C -0.9620 0.3287 1.2987
O -1.8967 -0.3834 -0.7859
Cl -1.0235 0.8721 -4.9550
H 1.4052 0.3666 3.5196

Structure: C[Si](C)(C)CC(=O)SCCCl

18
C6H7N3O2
C -0.1768 -0.1249 0.1871
H -3.4756 1.8817 1.2467
C -2.5320 2.3967 1.4069
H 3.0512 -2.8763 -1.4988
C -1.2666 0.5002 0.9817
N 2.7248 -2.0082 -1.8859
H -2.5818 3.4153 1.0410
H -0.3719 -2.0047 1.1975
N 0.4659 0.5919 -0.7489
C 0.1575 -1.4474 0.4383
O -1.8793 -0.0936 1.8381
C 1.4202 -0.0245 -1.4134
H -2.2933 2.3778 2.4670
H 1.9451 0.5397 -2.1750
H 3.4124 -1.4468 -2.3528
C 1.7615 -1.3701 -1.1557
O -1.4896 1.7721 0.6512
N 1.1283 -2.0788 -0.2249

Structure: COC(=O)c1cnc(N)cn1

25
C8H15NO
H 1.1910 -2.8674 -0.1091
H -0.8847 0.4204 -1.1818
H 1.9519 2.2355 0.3843
C 1.3919 -0.7246 -0.2177
H -0.9305 -2.0897 -1.0886
H 2.4293 -0.7047 0.1346
H 1.8386 -1.4486 -1.9709
H -1.4722 -0.7117 1.5837
H -1.4668 1.8321 1.4445
H -0.2882 3.3065 -0.6999
C -0.8284 0.4630 -0.0892
C -0.7964 -2.0145 -0.0077
H -1.2401 -2.9085 0.4321
C -1.5151 -0.7583 0.4902
C -1.2574 1.8472 0.3704
O 1.3765 -0.6750 -1.6432
C 0.6470 0.4887 0.2961
H -2.1483 2.2190 -0.1345
H 0.8493 -2.0241 1.3903
H 1.3353 1.8402 -1.2276
H -2.5696 -0.7928 0.2102
C 1.0840 1.8711 -0.1658
H 0.7005 0.4546 1.3911
C 0.7002 -1.9837 0.3074
N -0.0977 2.7252 0.1011

Structure: O[C@@H]1CCC[C@H]2CNC[C@@H]21